Reaction energies (computed, gas phase, 298.15 K, ±0.03 eV)

reaction	ΔH (eV)	Gibbs energy of reaction (eV)	log10 K
c1ccc(-c2cnc[nH]2)cc1 + nitric acid, O[N+](=O)[O-] = O=[N+]([O-])c1cccc(-c2cnc[nH]2)c1 + water, O	-1.316	-1.252	21.2
c1ccc(-c2cnc[nH]2)cc1 + chlorine, ClCl = Clc1cccc(-c2cnc[nH]2)c1 + hydrogen chloride, Cl	-1.271	-1.248	21.1
c1ccc(-c2cnc[nH]2)cc1 + nitric acid, O[N+](=O)[O-] = O=[N+]([O-])c1ncc(-c2ccccc2)[nH]1 + water, O	-1.174	-1.107	18.7
c1ccc(-c2cnc[nH]2)cc1 + chlorine, ClCl = Clc1ncc(-c2ccccc2)[nH]1 + hydrogen chloride, Cl	-1.195	-1.171	19.8
c1ccc(Cc2cnc[nH]2)cc1 + chlorine, ClCl = Clc1cccc(Cc2cnc[nH]2)c1 + hydrogen chloride, Cl	-1.271	-1.242	21.0
c1ccc(Cc2cnc[nH]2)cc1 + chlorine, ClCl = ClC(c1ccccc1)c1cnc[nH]1 + hydrogen chloride, Cl	-1.231	-1.200	20.3
c1ccc(Cc2cnc[nH]2)cc1 + methane, C = toluene, Cc1ccccc1 + Cc1cnc[nH]1	0.131	0.002	-0.0
c1ccc(Cc2cnc[nH]2)cc1 + nitric acid, O[N+](=O)[O-] = O=[N+]([O-])c1cccc(Cc2cnc[nH]2)c1 + water, O	-1.314	-1.244	21.0
c1coc(-c2cnc[nH]2)c1 + nitric acid, O[N+](=O)[O-] = O=[N+]([O-])c1coc(-c2cnc[nH]2)c1 + water, O	-1.147	-1.091	18.4
c1coc(-c2cnc[nH]2)c1 + chlorine, ClCl = Clc1coc(-c2cnc[nH]2)c1 + hydrogen chloride, Cl	-1.118	-1.099	18.6
c1coc(-c2cnc[nH]2)c1 + chlorine, ClCl = Clc1ccoc1-c1cnc[nH]1 + hydrogen chloride, Cl	-1.163	-1.133	19.1
c1coc(-c2cnc[nH]2)c1 + nitric acid, O[N+](=O)[O-] = O=[N+]([O-])c1nc[nH]c1-c1ccco1 + water, O	-1.236	-1.156	19.5
c1csc(-c2cnc[nH]2)c1 + chlorine, ClCl = Clc1ccc(-c2cnc[nH]2)s1 + hydrogen chloride, Cl	-1.087	-1.072	18.1
c1csc(-c2cnc[nH]2)c1 + nitric acid, O[N+](=O)[O-] = O=[N+]([O-])c1nc[nH]c1-c1cccs1 + water, O	-1.179	-1.101	18.6
c1csc(-c2cnc[nH]2)c1 + nitric acid, O[N+](=O)[O-] = O=[N+]([O-])c1csc(-c2cnc[nH]2)c1 + water, O	-1.247	-1.190	20.1
c1csc(-c2cnc[nH]2)c1 + chlorine, ClCl = Clc1ncc(-c2cccs2)[nH]1 + hydrogen chloride, Cl	-1.187	-1.165	19.7
c1ncc(C2CCC2)[nH]1 + chlorine, ClCl = ClC1(c2cnc[nH]2)CCC1 + hydrogen chloride, Cl	-1.413	-1.373	23.2
c1ncc(C2CCC2)[nH]1 + hydrogen, [H][H] = CCC(C)c1cnc[nH]1	-1.531	-1.216	20.6
c1ncc(C2CCC2)[nH]1 + chlorine, ClCl = ClC1CCC1c1cnc[nH]1 + hydrogen chloride, Cl	-1.439	-1.417	23.9
c1ncc(C2CCC2)[nH]1 + chlorine, ClCl = Clc1ncc(C2CCC2)[nH]1 + hydrogen chloride, Cl	-1.208	-1.190	20.1
c1ncc(C2CO2)[nH]1 + chlorine, ClCl = Clc1ncc(C2CO2)[nH]1 + hydrogen chloride, Cl	-1.183	-1.165	19.7
c1ncc(C2CO2)[nH]1 + chlorine, ClCl = Clc1nc[nH]c1C1CO1 + hydrogen chloride, Cl	-1.225	-1.207	20.4
c1ncc(C2CO2)[nH]1 + nitric acid, O[N+](=O)[O-] = O=[N+]([O-])c1ncc(C2CO2)[nH]1 + water, O	-1.137	-1.079	18.2
c1ncc(C2CO2)[nH]1 + chlorine, ClCl = ClC1(c2cnc[nH]2)CO1 + hydrogen chloride, Cl	-1.265	-1.237	20.9
C#Cc1ccc(-c2ccccc2)[nH]1 + nitric acid, O[N+](=O)[O-] = C#Cc1ccc(-c2ccc([N+](=O)[O-])cc2)[nH]1 + water, O	-1.331	-1.269	21.4
C#Cc1ccc(-c2ccccc2)[nH]1 + nitric acid, O[N+](=O)[O-] = C#Cc1ccc(-c2ccccc2[N+](=O)[O-])[nH]1 + water, O	-1.145	-1.063	18.0
C#Cc1ccc(-c2ccccc2)[nH]1 + hydrogen, [H][H] = C=Cc1ccc(-c2ccccc2)[nH]1	-1.813	-1.432	24.2
C#Cc1ccc(-c2ccccc2)[nH]1 + methane, C = acetylene, C#C + Cc1ccc(-c2ccccc2)[nH]1	0.369	0.349	-5.9
C#Cc1ccc(Br)[nH]1 + chlorine, ClCl = C#Cc1cc(Cl)c(Br)[nH]1 + hydrogen chloride, Cl	-1.131	-1.114	18.8
C#Cc1ccc(Br)[nH]1 + hydrogen chloride, Cl = C#Cc1ccc(Cl)[nH]1 + hydrogen bromide, Br	0.051	0.051	-0.9
C#Cc1ccc(Br)[nH]1 + hydrogen, [H][H] = C=Cc1ccc(Br)[nH]1	-1.835	-1.455	24.6
C#Cc1ccc(Br)[nH]1 + nitric acid, O[N+](=O)[O-] = C#Cc1[nH]c(Br)cc1[N+](=O)[O-] + water, O	-1.165	-1.108	18.7